Proton affinities of CC(=O)C1CCCC(O[N+](=O)[O-])C1, computed (gas phase, 298.15 K, ±2 kJ/mol)

| ion formed | atom | proton affinity (kJ/mol) |
| --- | --- | --- |
| CC(=[OH+])C1CCCC(O[N+](=O)[O-])C1 | O | 822.7 |